## Calculated enthalpies of isomers (gas phase, 298.15 K)

### C9H7N3O5S (±3 kJ/mol)

isomer: relative enthalpy (kJ/mol)
O=[N+]([O-])c1ccc(S(=O)(=O)Nc2ccoc2)nc1: 202
C=Cc1ocnc1S(=O)(=O)Nc1ocnc1C=O: 0

### C13H24N5O2PS (±1.3 kJ/mol)

CP(C)N1CCC[C@H](Cn2cc(NS(=O)(=O)[C@H]3CN3)cn2)C1: 0
CP(C)N1CCC[C@H](Cn2cc(NS(=O)(=O)[C@@H]3CN3)cn2)C1: 5